## Calculated conformers (isolated molecules, atoms numbered as in the SMILES, hydrogens last, ±0.004 eV)

### N[C@@H]1[C@@H](C[C@@H](O)Cl)[C@@H]1B(O)O

conformer: shape, energy above the lowest (eV)
- 1: H12-N1-C2-C3 -79°; C2-C3-C4-C5 -92°; C3-C4-C5-O6 -61°; C4-C5-O6-H19 56°; C3-C8-B9-O10 -53°; hydrogen bond O10-H···N1 1.92 Å, 0.000
- 2: H12-N1-C2-C3 -78°; C2-C3-C4-C5 156°; C3-C4-C5-O6 171°; C4-C5-O6-H19 180°; C3-C8-B9-O10 119°; hydrogen bond O11-H···N1 1.94 Å, 0.097
- 3: H12-N1-C2-C3 140°; C2-C3-C4-C5 169°; C3-C4-C5-O6 179°; C4-C5-O6-H19 53°; C3-C8-B9-O10 53°, 0.249
- 4: H12-N1-C2-C3 157°; C2-C3-C4-C5 152°; C3-C4-C5-O6 67°; C4-C5-O6-H19 -173°; C3-C8-B9-O10 25°, 0.369
- 5: H12-N1-C2-C3 155°; C2-C3-C4-C5 153°; C3-C4-C5-O6 64°; C4-C5-O6-H19 55°; C3-C8-B9-O10 23°, 0.395

### N[C@@H]1[C@@H](C[C@H](O)Cl)[C@H]1B(O)O

- 1: H12-N1-C2-C3 155°; C2-C3-C4-C5 154°; C3-C4-C5-O6 -66°; C4-C5-O6-H19 178°; C3-C8-B9-O10 51°, 0.000
- 2: H12-N1-C2-C3 152°; C2-C3-C4-C5 151°; C3-C4-C5-O6 -175°; C4-C5-O6-H19 179°; C3-C8-B9-O10 75°, 0.066
- 3: H12-N1-C2-C3 154°; C2-C3-C4-C5 148°; C3-C4-C5-O6 -176°; C4-C5-O6-H19 -178°; C3-C8-B9-O10 -137°, 0.127
- 4: H12-N1-C2-C3 155°; C2-C3-C4-C5 -91°; C3-C4-C5-O6 -176°; C4-C5-O6-H19 179°; C3-C8-B9-O10 67°, 0.134
- 5: H12-N1-C2-C3 157°; C2-C3-C4-C5 -94°; C3-C4-C5-O6 -176°; C4-C5-O6-H19 -53°; C3-C8-B9-O10 41°, 0.137